Reaction thermochemistry (computed, isolated molecules, 298.15 K, from a machine-learned potential, ±0.6 kcal/mol):

reaction	heat of reaction (kcal/mol)
CC(C)(C)C1CCOC1=O + ClCl (chlorine) → CC(C)(C)C1(Cl)CCOC1=O + Cl (hydrogen chloride)	-28.0
CC(C)(C)C1CCOC1=O + C (methane) → CC (ethane) + CC(C)C1CCOC1=O	4.5
CC(C)C1C(=O)OCC1F + C (methane) → CC1C(=O)OCC1F + CCC (propane)	3.8
CC(C)C1C(=O)OCC1F + ClCl (chlorine) → CC(C)C1(Cl)C(=O)OCC1F + Cl (hydrogen chloride)	-27.3
CC(C)C1COC(=O)C1C(F)F + C (methane) → CC (ethane) + CCC1COC(=O)C1C(F)F	3.7
CC(C)C1COC(=O)C1C(F)F + ClCl (chlorine) → CC(C)C1COC(=O)C1C(F)(F)Cl + Cl (hydrogen chloride)	-27.7
CC1C(=O)OCC1c1ccc([N+](=O)[O-])cc1 + O[N+](=O)[O-] (nitric acid) → CC1C(=O)OCC1c1ccc([N+](=O)[O-])c([N+](=O)[O-])c1 + O (water)	-18.4
CC1C(=O)OCC1c1ccc([N+](=O)[O-])cc1 + 3 [H][H] (hydrogen) → CC1C(=O)OCC1c1ccc(N)cc1 + 2 O (water)	-110.3
CC1CCOC1=O + ClCl (chlorine) → CC1CC(Cl)OC1=O + Cl (hydrogen chloride)	-31.6
CC1CCOC1=O + ClCl (chlorine) → O=C1OCCC1CCl + Cl (hydrogen chloride)	-27.7
CC1COC(=O)C1 + ClCl (chlorine) → O=C1CC(CCl)CO1 + Cl (hydrogen chloride)	-27.8
CC1COC(=O)C1 + ClCl (chlorine) → CC1(Cl)COC(=O)C1 + Cl (hydrogen chloride)	-30.6
CC1COC(=O)C1CCl + ClCl (chlorine) → O=C1OCC(CCl)C1CCl + Cl (hydrogen chloride)	-27.2
CC1COC(=O)C1CCl + O (water) → CC1COC(=O)C1CO + Cl (hydrogen chloride)	3.3
CCC1C(=O)OCC1CCO → C=CC1COC(=O)C1CC + O (water)	8.6
CCC1C(=O)OCC1CCO → CCC1C(=O)OCC1CC=O + [H][H] (hydrogen)	17.2
CCC1C(=O)OCC1N(C)C + ClCl (chlorine) → CCC1C(=O)OCC1(Cl)N(C)C + Cl (hydrogen chloride)	-34.3
CCC1C(=O)OCC1N(C)C + ClCl (chlorine) → CCC1C(=O)OCC1N(C)CCl + Cl (hydrogen chloride)	-33.8
CCC1COC(=O)C1N + C (methane) → CC (ethane) + CC1COC(=O)C1N	2.6
CCC1COC(=O)C1N + ClCl (chlorine) → CCC1COC(=O)C1(N)Cl + Cl (hydrogen chloride)	-33.1
CCC1COC(=O)C1O → CCC1COC(=O)C1=O + [H][H] (hydrogen)	23.6
CCC1COC(=O)C1O → CCC1=CC(=O)OC1 + O (water)	3.4
CN(C)C1CCOC1=O + ClCl (chlorine) → CN(C)C1CC(Cl)OC1=O + Cl (hydrogen chloride)	-31.6
CN(C)C1CCOC1=O + ClCl (chlorine) → CN(C)C1C(=O)OCC1Cl + Cl (hydrogen chloride)	-28.3